Computed bond dissociation enthalpies (isolated molecules, 298.15 K, machine-learned potential, ±0.02 eV)

Nc1cnc(C(=O)O)cn1:

| bond | radicals formed | bond dissociation enthalpy (eV) |
| --- | --- | --- |
| C-N | [NH2] + O=C(O)c1cn[c]cn1 | 4.680 |
| C-C | Nc1cn[c]cn1 + O=[C]O | 4.522 |
| C-O | Nc1cnc([C]=O)cn1 + [OH] | 4.820 |
| N-H | [NH]c1cnc(C(=O)O)cn1 + [H] | 4.211 |
| C-H | Nc1[c]nc(C(=O)O)cn1 + [H] | 4.653 |
| O-H | Nc1cnc(C([O])=O)cn1 + [H] | 4.840 |
| C-H | Nc1cnc(C(=O)O)[c]n1 + [H] | 4.774 |

Nc1cnc(C(F)(F)F)cn1:

| bond | radicals formed | bond dissociation enthalpy (eV) |
| --- | --- | --- |
| C-N | [NH2] + FC(F)(F)c1cn[c]cn1 | 4.656 |
| C-C | Nc1cn[c]cn1 + F[C](F)F | 4.615 |
| C-F | Nc1cnc([C](F)F)cn1 + [F] | 5.194 |
| N-H | [NH]c1cnc(C(F)(F)F)cn1 + [H] | 4.235 |
| C-H | Nc1[c]nc(C(F)(F)F)cn1 + [H] | 4.614 |
| C-H | Nc1cnc(C(F)(F)F)[c]n1 + [H] | 4.717 |

Nc1cnc(C=O)cn1:

| bond | radicals formed | bond dissociation enthalpy (eV) |
| --- | --- | --- |
| C-N | [NH2] + O=Cc1cn[c]cn1 | 4.667 |
| C-C | Nc1cn[c]cn1 + [CH]=O | 4.187 |
| N-H | [NH]c1cnc(C=O)cn1 + [H] | 4.183 |
| C-H | Nc1[c]nc(C=O)cn1 + [H] | 4.602 |
| C-H | Nc1cnc([C]=O)cn1 + [H] | 4.016 |
| C-H | Nc1cnc(C=O)[c]n1 + [H] | 4.739 |

Nc1cnc(CO)cn1:

| bond | radicals formed | bond dissociation enthalpy (eV) |
| --- | --- | --- |
| C-N | [NH2] + OCc1cn[c]cn1 | 4.579 |
| C-C | Nc1cn[c]cn1 + [CH2]O | 4.261 |
| C-O | [CH2]c1cnc(N)cn1 + [OH] | 3.565 |
| N-H | [NH]c1cnc(CO)cn1 + [H] | 4.085 |
| C-H | Nc1[c]nc(CO)cn1 + [H] | 4.605 |
| C-H | Nc1cnc([CH]O)cn1 + [H] | 3.444 |
| O-H | Nc1cnc(C[O])cn1 + [H] | 4.590 |
| C-H | Nc1cnc(CO)[c]n1 + [H] | 4.652 |

Nc1cnc(F)cn1:

| bond | radicals formed | bond dissociation enthalpy (eV) |
| --- | --- | --- |
| C-N | [NH2] + Fc1cn[c]cn1 | 4.582 |
| C-F | Nc1cn[c]cn1 + [F] | 5.430 |
| N-H | [NH]c1cnc(F)cn1 + [H] | 4.078 |
| C-H | Nc1[c]nc(F)cn1 + [H] | 4.661 |
| C-H | Nc1cnc(F)[c]n1 + [H] | 4.712 |

Nc1cnc(S)cn1:

| bond | radicals formed | bond dissociation enthalpy (eV) |
| --- | --- | --- |
| C-N | [NH2] + Sc1cn[c]cn1 | 4.558 |
| C-S | Nc1cn[c]cn1 + [SH] | 3.692 |
| N-H | [NH]c1cnc(S)cn1 + [H] | 3.981 |
| C-H | Nc1[c]nc(S)cn1 + [H] | 4.619 |
| S-H | Nc1cnc([S])cn1 + [H] | 3.493 |
| C-H | Nc1cnc(S)[c]n1 + [H] | 4.669 |

Nc1cnc([N+](=O)[O-])cn1:

| bond | radicals formed | bond dissociation enthalpy (eV) |
| --- | --- | --- |
| C-N | [NH2] + O=[N+]([O-])c1cn[c]cn1 | 4.719 |
| N-H | [NH]c1cnc([N+](=O)[O-])cn1 + [H] | 4.263 |
| C-H | Nc1[c]nc([N+](=O)[O-])cn1 + [H] | 4.641 |
| C-H | Nc1cnc([N+](=O)[O-])[c]n1 + [H] | 4.754 |
| C-N | Nc1cn[c]cn1 + O=[N+][O-] | 2.954 |

O=C(O)c1cnc(-c2ccccc2)cn1:

| bond | radicals formed | bond dissociation enthalpy (eV) |
| --- | --- | --- |
| C-O | O=[C]c1cnc(-c2ccccc2)cn1 + [OH] | 4.844 |
| C-C | O=[C]O + [c]1cnc(-c2ccccc2)cn1 | 4.411 |
| C-C | O=C(O)c1cn[c]cn1 + [c]1ccccc1 | 5.023 |
| O-H | [O]C(=O)c1cnc(-c2ccccc2)cn1 + [H] | 4.868 |
| C-H | O=C(O)c1[c]nc(-c2ccccc2)cn1 + [H] | 4.750 |
| C-H | O=C(O)c1cnc(-c2[c]cccc2)cn1 + [H] | 4.834 |
| C-H | O=C(O)c1cnc(-c2c[c]ccc2)cn1 + [H] | 4.898 |
| C-H | O=C(O)c1cnc(-c2cc[c]cc2)cn1 + [H] | 4.905 |
| C-H | O=C(O)c1cnc(-c2ccccc2)[c]n1 + [H] | 4.641 |